Computed positions (Å) and forces (eV/Å, ±0.009), one bond to hydrogen stretched or pressed. Atoms in the order of the SMILES, hydrogens last

molecule,bond,relaxed length (Å),length (Å),"force on H, away from its neighbour (eV/Å)",energy above the relaxed shape (eV)
COc1ccc(/C=C\C=C/[C@H]2CO2)cc1,C8–H22,1.083,1.408,-4.698,1.034

COc1ccc(/C=C\C=C/[C@H]2CO2)cc1

atom x y z Fx Fy Fz
C1 -3.880 -2.363 -2.481 0.010 -0.007 -0.033
O2 -3.341 -2.972 -1.324 0.042 0.019 0.015
C3 -2.212 -2.420 -0.808 -0.046 -0.035 0.000
C4 -1.692 -3.051 0.326 0.022 0.030 -0.023
C5 -0.544 -2.564 0.921 0.011 0.009 0.010
C6 0.112 -1.426 0.425 -0.083 0.041 -0.073
C7 1.326 -0.946 1.094 0.420 0.047 0.236
C8 1.708 0.334 1.274 3.413 0.528 1.762
C9 0.919 1.507 0.938 0.393 0.135 0.160
C10 1.363 2.776 0.927 -0.022 0.003 -0.025
C11 2.745 3.209 1.176 0.054 0.019 0.015
C12 3.270 4.417 0.531 0.024 -0.006 -0.008
O13 2.882 4.444 1.900 -0.025 0.031 0.003
C14 -0.412 -0.826 -0.719 0.029 0.018 0.018
C15 -1.563 -1.309 -1.337 -0.024 -0.008 -0.011
H16 -3.171 -2.393 -3.310 -0.009 -0.003 0.014
H17 -4.164 -1.328 -2.287 -0.005 0.005 0.008
H18 -4.762 -2.939 -2.740 0.003 0.007 0.008
H19 -2.202 -3.919 0.715 -0.002 -0.009 0.006
H20 -0.148 -3.062 1.795 0.007 -0.004 0.010
H21 1.970 -1.719 1.499 -0.030 -0.001 -0.006
H22 2.946 0.547 1.910 -4.137 -0.764 -2.092
H23 -0.126 1.339 0.710 0.001 -0.074 0.027
H24 0.666 3.578 0.713 0.006 -0.015 0.003
H25 3.465 2.456 1.470 -0.028 0.033 -0.023
H26 4.334 4.503 0.351 -0.014 -0.009 0.002
H27 2.626 4.973 -0.139 -0.013 0.014 -0.001
H28 0.100 0.019 -1.158 0.002 -0.002 -0.002
H29 -1.929 -0.819 -2.225 0.002 -0.003 0.001